# Conformers, calculated (gas phase, atoms numbered as in the SMILES, hydrogens last, ±0.1 kcal/mol)

## COCC(=O)O/N=C\N(C)C

conformer: shape | ΔE (kcal/mol)
1: C1-O2-C3-C4 -76°; O2-C3-C4-O5 2°; C3-C4-O6-N7 -1°; C4-O6-N7-C8 176°; N7-C8-N9-C10 -166° | 0.00
2: C1-O2-C3-C4 74°; O2-C3-C4-O5 -163°; C3-C4-O6-N7 178°; C4-O6-N7-C8 -180°; N7-C8-N9-C10 -170° | 1.03
3: C1-O2-C3-C4 179°; O2-C3-C4-O5 1°; C3-C4-O6-N7 -1°; C4-O6-N7-C8 178°; N7-C8-N9-C10 -167° | 1.62
4: C1-O2-C3-C4 -74°; O2-C3-C4-O5 2°; C3-C4-O6-N7 -176°; C4-O6-N7-C8 -170°; N7-C8-N9-C10 166° | 1.66
5: C1-O2-C3-C4 -72°; O2-C3-C4-O5 -3°; C3-C4-O6-N7 177°; C4-O6-N7-C8 170°; N7-C8-N9-C10 -164° | 1.74

## CC(C)COc1cccnc1

1: C1-C2-C4-O5 62°; C2-C4-O5-C6 -179°; C4-O5-C6-C7 -1° | 0.00
2: C1-C2-C4-O5 -175°; C2-C4-O5-C6 -179°; C4-O5-C6-C7 180° | 0.00
3: C1-C2-C4-O5 62°; C2-C4-O5-C6 -180°; C4-O5-C6-C7 -1° | 0.31
4: C1-C2-C4-O5 62°; C2-C4-O5-C6 179°; C4-O5-C6-C7 180° | 0.33
5: C1-C2-C4-O5 178°; C2-C4-O5-C6 -80°; C4-O5-C6-C7 -179° | 0.90

## C[S@](=O)[C@](N)(C#N)C[Si](C)(C)C

1: C1-S2-C4-N5 67°; S2-C4-N5-H16 -72°; S2-C4-C8-Si9 -170°; C4-C8-Si9-C10 82° | 0.00
2: C1-S2-C4-N5 71°; S2-C4-N5-H16 -75°; S2-C4-C8-Si9 -60°; C4-C8-Si9-C10 -160° | 1.16
3: C1-S2-C4-N5 67°; S2-C4-N5-H16 -71°; S2-C4-C8-Si9 79°; C4-C8-Si9-C10 -42° | 1.68
4: C1-S2-C4-N5 61°; S2-C4-N5-H16 167°; S2-C4-C8-Si9 -175°; C4-C8-Si9-C10 -171°; hydrogen bond N5-H···O3 2.25 Å | 2.76
5: C1-S2-C4-N5 164°; S2-C4-N5-H16 -55°; S2-C4-C8-Si9 -169°; C4-C8-Si9-C10 73° | 3.11

## C[S@](=O)[C@@](N)(C#N)C[Si](C)(C)C

1: C1-S2-C4-N5 177°; S2-C4-N5-H16 59°; S2-C4-C8-Si9 165°; C4-C8-Si9-C10 164° | 0.00
2: C1-S2-C4-N5 65°; S2-C4-N5-H16 167°; S2-C4-C8-Si9 -164°; C4-C8-Si9-C10 -156°; hydrogen bond N5-H···O3 2.28 Å | 2.54
3: C1-S2-C4-N5 -73°; S2-C4-N5-H16 63°; S2-C4-C8-Si9 174°; C4-C8-Si9-C10 42° | 2.62
4: C1-S2-C4-N5 74°; S2-C4-N5-H16 39°; S2-C4-C8-Si9 -171°; C4-C8-Si9-C10 -175°; hydrogen bond N5-H···O3 2.27 Å | 3.04
5: C1-S2-C4-N5 -72°; S2-C4-N5-H16 -85°; S2-C4-C8-Si9 176°; C4-C8-Si9-C10 -69° | 3.44

## C#Cc1ccc2ccc(OC(C)=O)nc2c1

1: C8-C9-O10-C11 -61°; C9-O10-C11-C12 -179° | 0.00
2: C8-C9-O10-C11 -149°; C9-O10-C11-C12 31° | 2.31

## C=Cc1coc(C)n1

conformer: shape; ΔE (kcal/mol)
1: C1-C2-C3-C4 -180°; 0.00
2: C1-C2-C3-C4 0°; 1.82

15
C=Cc1coc(C)n1 conformer 1, 0.00 kcal/mol
C -0.3011 -0.1164 -2.8703
C 0.1396 0.8077 -2.0125
C 0.1879 0.6070 -0.5759
C 0.6087 1.4617 0.3858
O 0.4749 0.8466 1.5999
C -0.0326 -0.3767 1.3002
C -0.2942 -1.2972 2.4293
N -0.2233 -0.5779 0.0410
H -0.6486 -1.0750 -2.5140
H -0.3195 0.0764 -3.9320
H 0.4866 1.7680 -2.3728
H 1.0004 2.4606 0.3848
H 0.6245 -1.5000 2.9766
H -1.0098 -0.8582 3.1218
H -0.6937 -2.2265 2.0380

15
C=Cc1coc(C)n1 conformer 2, 1.82 kcal/mol
C 0.1684 -2.8659 -1.2380
C -0.5567 -1.7932 -0.9100
C -0.0446 -0.5905 -0.2694
C 1.2028 -0.2566 0.1419
O 1.1557 0.9962 0.6856
C -0.1445 1.3664 0.5743
C -0.5196 2.7029 1.0882
N -0.8984 0.4771 0.0214
H 1.2311 -2.9200 -1.0434
H -0.2915 -3.7193 -1.7119
H -1.6181 -1.7702 -1.1187
H 2.1599 -0.7414 0.1290
H -0.2991 2.7795 2.1513
H -1.5820 2.8527 0.9293
H 0.0366 3.4823 0.5706